**Reaction energies, computed (gas phase, 298.15 K, from a machine-learned potential, ±0.04 eV)**

reaction: type, reaction enthalpy (eV), ΔG (eV)
CC(C)(C)c1nc2ccc(N)cc2[nH]1 + ClCl (chlorine) -> CC(C)(C)c1nc2ccc(N)c(Cl)c2[nH]1 + Cl (hydrogen chloride): chlorination of the aromatic ring, -1.353, -1.322
CC(C)(C)c1nc2ccc(N)cc2[nH]1 + O[N+](=O)[O-] (nitric acid) -> CC(C)(C)c1nc2ccc(N)c([N+](=O)[O-])c2[nH]1 + O (water): nitration of the aromatic ring with nitric acid, -1.603, -1.512
CC(C)(C)c1nc2ccc(O)cc2[nH]1 + ClCl (chlorine) -> CC(C)(C)c1nc2c(Cl)cc(O)cc2[nH]1 + Cl (hydrogen chloride): chlorination of the aromatic ring, -1.231, -1.208
CC(C)(C)c1nc2ccc(O)cc2[nH]1 + O[N+](=O)[O-] (nitric acid) -> CC(C)(C)c1nc2cc([N+](=O)[O-])c(O)cc2[nH]1 + O (water): nitration of the aromatic ring with nitric acid, -1.504, -1.412